## Bonds broken and formed (calculated, isolated molecules, 298.15 K, bond dissociation enthalpies in kcal/mol, machine-learned potential, ±0.5 kcal/mol)

CCc1cc(C(=O)O)ccn1 + Cl → CCCl + O=C(O)c1ccncc1
Broken: C-C in CCc1cc(C(=O)O)ccn1 99.7, Cl-H in Cl 103.0
Formed: C-Cl in CCCl 84.7, C-H in O=C(O)c1ccncc1 107.8
ΔH = 202.7 - 192.5 = 10.2 kcal/mol

CC(=O)NCB(O)O + O → CO + O=CNCB(O)O
Broken: C-C in CC(=O)NCB(O)O 90.5, O-H in O 118.6
Formed: C-O in CO 91.8, C-H in O=CNCB(O)O 96.2
ΔH = 209.1 - 188.0 = 21.1 kcal/mol